Vibrations (computed, gas phase, harmonic)

**C[C@H](c1nccnn1)[C@]1(C(F)F)CNc2ccc(Br)cc21, C14H13BrF2N4**

Frequencies (harmonic, cm-1): 26, 56, 60, 73, 84, 96, 112, 166, 170, 212, 216, 233, 249, 268, 284, 308, 320, 343, 367, 376, 396, 447, 498, 521, 550, 564, 568, 598, 609, 641, 650, 714, 749, 760, 761, 824, 833, 855, 881, 894, 916, 925, 955, 996, 1003, 1014, 1036, 1050, 1068, 1079, 1090, 1098, 1107, 1111, 1132, 1138, 1156, 1176, 1191, 1213, 1275, 1284, 1288, 1297, 1306, 1328, 1348, 1370, 1394, 1408, 1418, 1426, 1437, 1451, 1467, 1506, 1510, 1513, 1526, 1572, 1597, 1630, 1654, 2999, 3057, 3084, 3090, 3118, 3130, 3164, 3175, 3188, 3205, 3210, 3219, 3597
Zero-point energy: 676 kJ/mol
Entropy at 298.15 K (vibrations below 60 cm^-1 counted as 60): 576.9 J/(mol K)
Rotational constants (GHz): 0.370, 0.182, 0.149

**C[C@H](c1nccnn1)[C@@]1(C(F)F)CNc2ccc(Br)cc21, C14H13BrF2N4**

Frequencies (harmonic, cm-1): 25, 39, 49, 63, 81, 98, 111, 158, 173, 199, 209, 234, 241, 263, 276, 286, 299, 339, 359, 373, 395, 454, 508, 510, 557, 577, 592, 598, 616, 642, 661, 718, 738, 762, 768, 825, 834, 855, 881, 896, 911, 917, 955, 975, 1004, 1014, 1032, 1052, 1067, 1082, 1090, 1096, 1106, 1117, 1127, 1140, 1158, 1187, 1192, 1212, 1276, 1286, 1288, 1303, 1306, 1337, 1353, 1372, 1389, 1410, 1413, 1427, 1436, 1453, 1464, 1510, 1511, 1514, 1535, 1574, 1600, 1633, 1652, 3051, 3055, 3092, 3103, 3121, 3124, 3159, 3176, 3189, 3204, 3209, 3210, 3590
Zero-point energy: 676 kJ/mol
Entropy at 298.15 K (vibrations below 60 cm^-1 counted as 60): 580.3 J/(mol K)
Rotational constants (GHz): 0.332, 0.204, 0.167

**COC(=O)[C@H](N)C(=O)OCC(C)C, C8H15NO4**

Frequencies (harmonic, cm-1): 31, 40, 50, 75, 87, 123, 149, 165, 219, 229, 238, 245, 263, 290, 302, 337, 358, 388, 428, 455, 551, 584, 703, 743, 823, 844, 892, 902, 937, 954, 964, 972, 990, 1024, 1040, 1159, 1164, 1185, 1203, 1208, 1215, 1217, 1238, 1300, 1325, 1336, 1345, 1380, 1408, 1411, 1423, 1440, 1478, 1491, 1496, 1499, 1503, 1508, 1512, 1522, 1662, 1790, 1807, 3029, 3030, 3049, 3068, 3070, 3073, 3100, 3105, 3119, 3129, 3134, 3154, 3182, 3498, 3580
Zero-point energy: 622 kJ/mol
Entropy at 298.15 K (vibrations below 60 cm^-1 counted as 60): 514.8 J/(mol K)
Rotational constants (GHz): 1.182, 0.525, 0.405

**C#Cc1sc(S(=O)(=O)[C@H]2C[C@H]3CCNCCC[C@H]32)nc1/C=C\O, C16H20N2O3S2**

Frequencies (harmonic, cm-1): 15, 24, 33, 50, 80, 93, 97, 104, 121, 144, 168, 194, 204, 219, 226, 243, 262, 277, 284, 299, 319, 359, 363, 392, 408, 442, 467, 480, 495, 502, 509, 519, 535, 567, 599, 608, 643, 658, 682, 710, 722, 739, 744, 771, 778, 790, 822, 856, 860, 884, 894, 922, 957, 962, 971, 978, 989, 1018, 1031, 1060, 1079, 1084, 1091, 1109, 1120, 1162, 1166, 1172, 1174, 1188, 1203, 1221, 1238, 1258, 1268, 1269, 1280, 1294, 1300, 1306, 1319, 1351, 1358, 1369, 1382, 1385, 1402, 1408, 1409, 1416, 1424, 1441, 1477, 1478, 1480, 1488, 1492, 1501, 1508, 1512, 1547, 1684, 2161, 2950, 2997, 3023, 3033, 3040, 3048, 3057, 3060, 3062, 3071, 3078, 3084, 3089, 3104, 3130, 3203, 3227, 3459, 3534, 3563
Zero-point energy: 909 kJ/mol
Entropy at 298.15 K (vibrations below 60 cm^-1 counted as 60): 642.2 J/(mol K)
Rotational constants (GHz): 0.464, 0.111, 0.106

**C#Cc1sc(S(=O)(=O)[C@H]2C[C@H]3CCNCCC[C@@H]32)nc1/C=C/O, C16H20N2O3S2**

Frequencies (harmonic, cm-1): 14, 19, 28, 46, 64, 79, 93, 101, 107, 118, 141, 158, 184, 206, 224, 227, 273, 281, 295, 302, 308, 333, 360, 369, 398, 402, 412, 450, 467, 478, 483, 488, 500, 531, 561, 570, 603, 613, 642, 675, 680, 711, 714, 759, 787, 794, 810, 840, 869, 879, 889, 929, 957, 982, 984, 988, 1010, 1022, 1041, 1069, 1078, 1095, 1118, 1137, 1141, 1148, 1154, 1160, 1176, 1184, 1197, 1208, 1246, 1252, 1263, 1263, 1285, 1291, 1307, 1316, 1328, 1330, 1351, 1369, 1370, 1379, 1388, 1392, 1400, 1408, 1420, 1423, 1470, 1475, 1478, 1484, 1491, 1492, 1498, 1507, 1532, 1705, 2159, 2964, 2995, 3001, 3015, 3021, 3027, 3053, 3059, 3065, 3068, 3073, 3075, 3080, 3086, 3142, 3173, 3226, 3459, 3591, 3816
Zero-point energy: 904 kJ/mol
Entropy at 298.15 K (vibrations below 60 cm^-1 counted as 60): 660.1 J/(mol K)
Rotational constants (GHz): 0.423, 0.112, 0.095